# Proton affinities, computed (isolated molecules, 298.15 K, ±0.02 eV)

## O=C(CO)SCc1ccc(Cl)cc1

ion formed: atom | proton affinity (eV)
O=C(CO)[SH+]Cc1ccc(Cl)cc1: S | 8.267

## O=C(CS)SCc1cccs1

[OH+]=C(CS)SCc1cccs1: O | 8.838
O=C(CS)[SH+]Cc1cccs1: S | 8.285

## O=C(C[N+](=O)[O-])SCc1cccs1

O=[N+]([O-])CC(=[OH+])SCc1cccs1: O | 8.545
O=C(C[N+](=O)[O-])[SH+]Cc1cccs1: S | 7.974

## O=C(Cc1ccc(Cl)cc1)SCc1ccco1

[OH+]=C(Cc1ccc(Cl)cc1)SCc1ccco1: O | 8.949
O=C(Cc1ccc(Cl)cc1)[SH+]Cc1ccco1: S | 8.463